**Computed enthalpies of isomers of C5H9ClF2O2S (gas phase, 298.15 K, ±2 kJ/mol)**

isomer: relative enthalpy (kJ/mol)
CS(=O)(=O)CC[C@H](Cl)C(F)F: 0.0
CS(=O)(=O)[C@H](Cl)CCC(F)F: 3.9